## Effects of one substituent, calculated (gas phase, 298.15 K, machine-learned potential, ±0.5 kcal/mol)

### Bond dissociation enthalpy

substituent: molecule; product; bond dissociation enthalpy (kcal/mol)
vinyl: C=CCc1cccc(C)c1; C=C[CH]c1cccc(C)c1 + [H]; 81.7
silyl: Cc1cccc(C[SiH3])c1; Cc1cccc([CH][SiH3])c1 + [H]; 88.1
propargyl: C#CCCc1cccc(C)c1; C#CC[CH]c1cccc(C)c1 + [H]; 88.9
hydroxy: Cc1cccc(CO)c1; Cc1cccc([CH]O)c1 + [H]; 83.3
phenyl: Cc1cccc(Cc2ccccc2)c1; Cc1cccc([CH]c2ccccc2)c1 + [H]; 82.9
chloro: Cc1cccc(CCl)c1; Cc1cccc([CH]Cl)c1 + [H]; 86.3
phenoxy: Cc1cccc(COc2ccccc2)c1; Cc1cccc([CH]Oc2ccccc2)c1 + [H]; 84.8
allyl: C=CCCc1cccc(C)c1; C=CC[CH]c1cccc(C)c1 + [H]; 88.0
fluoromethyl: Cc1cccc(CCF)c1; Cc1cccc([CH]CF)c1 + [H]; 89.6
benzyl: Cc1cccc(CCc2ccccc2)c1; Cc1cccc([CH]Cc2ccccc2)c1 + [H]; 89.3
carboxymethyl: Cc1cccc(CCC(=O)O)c1; Cc1cccc([CH]CC(=O)O)c1 + [H]; 88.3
methoxy: COCc1cccc(C)c1; CO[CH]c1cccc(C)c1 + [H]; 83.3
H: Cc1cccc(C)c1; [CH2]c1cccc(C)c1 + [H]; 89.5

cyclopropyl: NCCC#CCC1CC1; [CH2]CN + [C]#CCC1CC1; 125.9
methoxy: COCC#CCCN; [C]#CCOC + [CH2]CN; 125.7
acetoxy: CC(=O)OCC#CCCN; [C]#CCOC(C)=O + [CH2]CN; 127.3
aminomethyl: NCCC#CCCN; [CH2]CN + [C]#CCCN; 125.2
acetamido: CC(=O)NCC#CCCN; [C]#CCNC(C)=O + [CH2]CN; 126.3
acetyl: CC(=O)CC#CCCN; [C]#CCC(C)=O + [CH2]CN; 126.5
methyl: CCC#CCCN; [C]#CCC + [CH2]CN; 125.3
methoxycarbonyl: COC(=O)CC#CCCN; [C]#CCC(=O)OC + [CH2]CN; 127.6
chloro: NCCC#CCCl; [CH2]CN + [C]#CCCl; 127.0
benzyl: NCCC#CCCc1ccccc1; [CH2]CN + [C]#CCCc1ccccc1; 127.0
ethynyl: C#CCC#CCCN; [C]#CCC#C + [CH2]CN; 126.4
fluoro: NCCC#CCF; [CH2]CN + [C]#CCF; 126.9
isopropyl: CC(C)CC#CCCN; [C]#CCC(C)C + [CH2]CN; 125.4
formyl: NCCC#CCC=O; [CH2]CN + [C]#CCC=O; 126.7
nitro: NCCC#CC[N+](=O)[O-]; [CH2]CN + [C]#CC[N+](=O)[O-]; 129.3
vinyl: C=CCC#CCCN; [C]#CCC=C + [CH2]CN; 125.9
mercapto: NCCC#CCS; [CH2]CN + [C]#CCS; 126.3
trifluoromethyl: NCCC#CCC(F)(F)F; [CH2]CN + [C]#CCC(F)(F)F; 127.2
dimethylamino: CN(C)CC#CCCN; [C]#CCN(C)C + [CH2]CN; 125.0
hydroxy: NCCC#CCO; [CH2]CN + [C]#CCO; 126.1

### Hydrogenation of the C=N bond with [H][H]

substituent: molecule; product; reaction enthalpy (kcal/mol)
methyl: CCC(=N)OCC#N; CCC(N)OCC#N; -15.0
bromo: N#CCOC(=N)CBr; N#CCOC(N)CBr; -16.6
oxiranyl: N#CCOC(=N)CC1CO1; N#CCOC(N)CC1CO1; -15.5
H: CC(=N)OCC#N; CC(N)OCC#N; -13.7
carboxy: N#CCOC(=N)CC(=O)O; N#CCOC(N)CC(=O)O; -16.9
vinyl: C=CCC(=N)OCC#N; C=CCC(N)OCC#N; -13.9